Conformers of N#CC[C@@H]1C[N@@]1O, calculated (gas phase, atoms numbered as in the SMILES, hydrogens last, from a machine-learned potential, ±0.004 eV)

conformer	shape	energy above the lowest (eV)
1	C2-C3-C4-C5 -86°; C5-N6-O7-H13 -139°	0.000
2	C2-C3-C4-C5 151°; C5-N6-O7-H13 -166°	0.005

13
N#CC[C@@H]1C[N@@]1O conformer 1, 0.000 eV
N -3.0913 1.0165 -1.0772
C -2.1162 1.0314 -0.4569
C -0.8692 1.0318 0.3096
C 0.1596 0.1223 -0.3116
C 0.2047 -1.3225 -0.0020
N 1.1605 -0.3904 0.6190
O 2.4150 -0.4771 -0.0759
H -0.4899 2.0520 0.3654
H -1.0800 0.7007 1.3257
H 0.5509 0.4181 -1.2746
H 0.6206 -1.9751 -0.7535
H -0.5089 -1.7565 0.6831
H 3.0442 -0.4514 0.6489

13
N#CC[C@@H]1C[N@@]1O conformer 2, 0.005 eV
N -0.5279 -3.0958 -0.9365
C -0.1092 -2.2635 -0.2527
C 0.4279 -1.1950 0.5923
C 0.4338 0.1277 -0.1267
C 0.3019 1.4006 0.6157
N -0.8432 0.8489 -0.1120
O -0.9812 1.5894 -1.3339
H -0.1847 -1.1207 1.4898
H 1.4382 -1.4668 0.8981
H 0.9586 0.1705 -1.0702
H 0.7494 2.2771 0.1729
H 0.1937 1.4012 1.6906
H -1.8572 1.3264 -1.6273